Geometry of CS(=O)(=O)CC(=S)OCBr, C4H7BrO3S2, computed (gas phase, Å, at the energy minimum)

Rotational constants (GHz): 1.865, 0.297, 0.277

17
CS(=O)(=O)CC(=S)OCBr
C 1.82 1.09 -1.44
S 0.06 0.99 -1.51
O -0.31 -0.30 -2.00
O -0.43 2.18 -2.14
C -0.46 1.10 0.21
C -0.22 -0.18 0.95
S 1.15 -0.54 1.74
O -1.30 -0.96 0.84
C -1.27 -2.25 1.39
Br -1.72 -2.22 3.28
H 2.15 1.02 -2.47
H 2.21 0.26 -0.86
H 2.11 2.04 -1.01
H 0.07 1.93 0.66
H -1.53 1.32 0.14
H -2.04 -2.82 0.89
H -0.28 -2.69 1.31